# Calculated tautomeric equilibria (isolated molecules, 298.15 K, machine-learned potential, ±0.7 kcal/mol)

tautomer A: tautomer B; ΔH (A to B) (kcal/mol); ΔG (A to B) (kcal/mol)
C=CC(CCN)C(O)=NCCc1ccccc1: C=CC(CCN)C(=O)NCCc1ccccc1; -15.0; -14.9
C=CC(CCN)=C(O)NCCc1ccccc1: C=CC(CCN)C(=O)NCCc1ccccc1; -22.8; -21.8
C=CC(CCc1ccccc1)C(O)=NCC#N: C=CC(CCc1ccccc1)C(=O)NCC#N; -13.1; -13.0
C=CC(CCc1ccccc1)=C(O)NCC#N: C=CC(CCc1ccccc1)C(=O)NCC#N; -21.0; -20.4
C=CC(CCc1ccccc1)=C(O)NCCl: C=CC(CCc1ccccc1)C(=O)NCCl; -19.7; -20.2
C=CC(CCc1ccccc1)C(O)=NCCl: C=CC(CCc1ccccc1)C(=O)NCCl; -16.2; -15.9
C=CC(CS(C)(=O)=O)=C(O)NCC(=C)O: C=CC(CS(C)(=O)=O)C(=O)NCC(C)=O; -26.6; -27.9
C=CC(CS(C)(=O)=O)C(O)=NC=C(C)O: C=CC(CS(C)(=O)=O)C(=O)NCC(C)=O; -18.4; -19.3
C=CC(CS(C)(=O)=O)C(O)=NCC(=C)O: C=CC(CS(C)(=O)=O)C(=O)NCC(C)=O; -26.4; -27.8
C=CC(CS(C)(=O)=O)C(O)=NCC(C)=O: C=CC(CS(C)(=O)=O)C(=O)NCC(C)=O; -14.7; -15.1
C=CC(CS(C)(=O)=O)=C(O)NC[N+](=O)[O-]: C=CC(CS(C)(=O)=O)C(=O)NC[N+](=O)[O-]; -10.1; -10.9
C=CC(CS(C)(=O)=O)C(O)=NC=[N+]([O-])O: C=CC(CS(C)(=O)=O)C(=O)NC[N+](=O)[O-]; -20.0; -20.3
C=CC(CS(C)(=O)=O)C(=O)NC=[N+]([O-])O: C=CC(CS(C)(=O)=O)C(=O)NC[N+](=O)[O-]; -12.5; -12.6
C=CC(CS(C)(=O)=O)C(O)=NC[N+](=O)[O-]: C=CC(CS(C)(=O)=O)C(=O)NC[N+](=O)[O-]; -13.7; -14.7
C=CCC(C(O)=NCF)=[N+]([O-])O: C=CCC(C(=O)NCF)[N+](=O)[O-]; -20.7; -21.6
C=CCC(=C(O)NCF)[N+](=O)[O-]: C=CCC(C(=O)NCF)[N+](=O)[O-]; -11.8; -13.6
C=CCC(C(=O)NCF)=[N+]([O-])O: C=CCC(C(=O)NCF)[N+](=O)[O-]; -7.5; -7.8
C=CCC(C(O)=NCF)[N+](=O)[O-]: C=CCC(C(=O)NCF)[N+](=O)[O-]; -13.9; -14.2
C=CCC(CN)=C(O)NCCc1ccccc1: C=CCC(CN)C(=O)NCCc1ccccc1; -22.4; -22.6
C=CCC(CN)C(O)=NCCc1ccccc1: C=CCC(CN)C(=O)NCCc1ccccc1; -13.0; -13.9
C=CCC(CO)C(O)=NCC#N: C=CCC(CO)C(=O)NCC#N; -13.2; -13.0
C=CCC(CO)=C(O)NCC#N: C=CCC(CO)C(=O)NCC#N; -24.5; -24.1
C=CCC(CO)=C(O)NCO: C=CCC(CO)C(=O)NCO; -23.4; -23.5
C=CCC(CO)C(O)=NCO: C=CCC(CO)C(=O)NCO; -15.3; -14.9
C=CCN=C(O)C(Br)CC(=C)O: C=CCNC(=O)C(Br)CC(C)=O; -25.8; -26.6
C=CCNC(O)=C(Br)CC(C)=O: C=CCNC(=O)C(Br)CC(C)=O; -22.3; -22.1
C=CCN=C(O)C(Br)C=C(C)O: C=CCNC(=O)C(Br)CC(C)=O; -22.0; -22.7
C=CCNC(O)=C(Br)CC(=C)O: C=CCNC(=O)C(Br)CC(C)=O; -36.5; -36.8
C=CCN=C(O)C(CC(=O)O)C(C)(C)C: C=CCNC(=O)C(CC(=O)O)C(C)(C)C; -16.4; -16.2
C=CCNC(O)=C(C=C(O)O)C(C)(C)C: C=CCNC(=O)C(CC(=O)O)C(C)(C)C; -48.1; -48.7
C=CCNC(=O)C(C=C(O)O)C(C)(C)C: C=CCNC(=O)C(CC(=O)O)C(C)(C)C; -20.3; -21.1
C=CCN=C(O)C(C=C(O)O)C(C)(C)C: C=CCNC(=O)C(CC(=O)O)C(C)(C)C; -35.2; -36.1
C=CCNC(O)=C(CC(C)(C)C)c1ccccc1: C=CCNC(=O)C(CC(C)(C)C)c1ccccc1; -22.3; -22.6
C=CCN=C(O)C(CC(C)(C)C)c1ccccc1: C=CCNC(=O)C(CC(C)(C)C)c1ccccc1; -15.5; -15.8